## Computed bond dissociation enthalpy by substituent (gas phase, 298.15 K, ±0.6 kcal/mol)

substituent: molecule | product | bond dissociation enthalpy (kcal/mol)
aminomethyl: NCc1ccc(CCl)cc1 | NCc1c[c]c(CCl)cc1 + [H] | 112.8
dihydroxyboryl: OB(O)c1ccc(CCl)cc1 | OB(O)c1c[c]c(CCl)cc1 + [H] | 112.9
amino: Nc1ccc(CCl)cc1 | Nc1c[c]c(CCl)cc1 + [H] | 112.9
methyl: Cc1ccc(CCl)cc1 | Cc1c[c]c(CCl)cc1 + [H] | 113.0
allyl: C=CCc1ccc(CCl)cc1 | C=CCc1c[c]c(CCl)cc1 + [H] | 113.0
H: chloromethylbenzene (ClCc1ccccc1) | ClCc1[c]cccc1 + [H] | 113.1
propynyl: CC#Cc1ccc(CCl)cc1 | CC#Cc1c[c]c(CCl)cc1 + [H] | 113.2
chloro: ClCc1ccc(Cl)cc1 | ClCc1[c]cc(Cl)cc1 + [H] | 113.3
trifluoromethyl: FC(F)(F)c1ccc(CCl)cc1 | FC(F)(F)c1c[c]c(CCl)cc1 + [H] | 113.8
cyano: N#Cc1ccc(CCl)cc1 | N#Cc1c[c]c(CCl)cc1 + [H] | 113.8

H: 2-phenylpyridine (c1ccc(-c2ccccn2)cc1) | [c]1cccnc1-c1ccccc1 + [H] | 111.6
methoxycarbonyl: COC(=O)c1cccc(-c2ccccc2)n1 | COC(=O)c1cc[c]c(-c2ccccc2)n1 + [H] | 111.8
isopropyl: CC(C)c1cccc(-c2ccccc2)n1 | CC(C)c1cc[c]c(-c2ccccc2)n1 + [H] | 111.9
tert-butyl: CC(C)(C)c1cccc(-c2ccccc2)n1 | CC(C)(C)c1cc[c]c(-c2ccccc2)n1 + [H] | 111.9
ethyl: CCc1cccc(-c2ccccc2)n1 | CCc1cc[c]c(-c2ccccc2)n1 + [H] | 112.0
acetyl: CC(=O)c1cccc(-c2ccccc2)n1 | CC(=O)c1cc[c]c(-c2ccccc2)n1 + [H] | 112.0
ethynyl: C#Cc1cccc(-c2ccccc2)n1 | C#Cc1cc[c]c(-c2ccccc2)n1 + [H] | 112.0
formyl: O=Cc1cccc(-c2ccccc2)n1 | O=Cc1cc[c]c(-c2ccccc2)n1 + [H] | 112.0
vinyl: C=Cc1cccc(-c2ccccc2)n1 | C=Cc1cc[c]c(-c2ccccc2)n1 + [H] | 112.1
cyclopropyl: c1ccc(-c2cccc(C3CC3)n2)cc1 | [c]1ccc(C2CC2)nc1-c1ccccc1 + [H] | 112.1
aminomethyl: NCc1cccc(-c2ccccc2)n1 | NCc1cc[c]c(-c2ccccc2)n1 + [H] | 112.2
phenyl: c1ccc(-c2cccc(-c3ccccc3)n2)cc1 | [c]1ccc(-c2ccccc2)nc1-c1ccccc1 + [H] | 112.2
cyano: N#Cc1cccc(-c2ccccc2)n1 | N#Cc1cc[c]c(-c2ccccc2)n1 + [H] | 112.2
trifluoromethyl: FC(F)(F)c1cccc(-c2ccccc2)n1 | FC(F)(F)c1cc[c]c(-c2ccccc2)n1 + [H] | 112.2
carbamoyl: NC(=O)c1cccc(-c2ccccc2)n1 | NC(=O)c1cc[c]c(-c2ccccc2)n1 + [H] | 112.5
bromo: Brc1cccc(-c2ccccc2)n1 | Brc1cc[c]c(-c2ccccc2)n1 + [H] | 112.5
methylsulfonyl: CS(=O)(=O)c1cccc(-c2ccccc2)n1 | CS(=O)(=O)c1cc[c]c(-c2ccccc2)n1 + [H] | 112.5
methylthio: CSc1cccc(-c2ccccc2)n1 | CSc1cc[c]c(-c2ccccc2)n1 + [H] | 112.6
mercapto: Sc1cccc(-c2ccccc2)n1 | Sc1cc[c]c(-c2ccccc2)n1 + [H] | 112.7
nitro: O=[N+]([O-])c1cccc(-c2ccccc2)n1 | O=[N+]([O-])c1cc[c]c(-c2ccccc2)n1 + [H] | 112.7
chloro: Clc1cccc(-c2ccccc2)n1 | Clc1cc[c]c(-c2ccccc2)n1 + [H] | 112.7
hydroxymethyl: OCc1cccc(-c2ccccc2)n1 | OCc1cc[c]c(-c2ccccc2)n1 + [H] | 112.8
carboxy: O=C(O)c1cccc(-c2ccccc2)n1 | O=C(O)c1cc[c]c(-c2ccccc2)n1 + [H] | 112.9
acetamido: CC(=O)Nc1cccc(-c2ccccc2)n1 | CC(=O)Nc1cc[c]c(-c2ccccc2)n1 + [H] | 112.9
acetoxy: CC(=O)Oc1cccc(-c2ccccc2)n1 | CC(=O)Oc1cc[c]c(-c2ccccc2)n1 + [H] | 112.9
dimethylamino: CN(C)c1cccc(-c2ccccc2)n1 | CN(C)c1cc[c]c(-c2ccccc2)n1 + [H] | 113.0
amino: Nc1cccc(-c2ccccc2)n1 | Nc1cc[c]c(-c2ccccc2)n1 + [H] | 113.1
methoxy: COc1cccc(-c2ccccc2)n1 | COc1cc[c]c(-c2ccccc2)n1 + [H] | 113.2
fluoro: Fc1cccc(-c2ccccc2)n1 | Fc1cc[c]c(-c2ccccc2)n1 + [H] | 113.3
hydroxy: Oc1cccc(-c2ccccc2)n1 | Oc1cc[c]c(-c2ccccc2)n1 + [H] | 113.4

amino: NCNc1cccc(C(N)=O)c1 | NCNc1[c]ccc(C(N)=O)c1 + [H] | 112.1
trifluoromethyl: NC(=O)c1cccc(NCC(F)(F)F)c1 | NC(=O)c1cc[c]c(NCC(F)(F)F)c1 + [H] | 112.5
benzyl: NC(=O)c1cccc(NCCc2ccccc2)c1 | NC(=O)c1cc[c]c(NCCc2ccccc2)c1 + [H] | 112.5
mercapto: NC(=O)c1cccc(NCS)c1 | NC(=O)c1cc[c]c(NCS)c1 + [H] | 112.6
tert-butyl: CC(C)(C)CNc1cccc(C(N)=O)c1 | CC(C)(C)CNc1[c]ccc(C(N)=O)c1 + [H] | 112.6
hydroxy: NC(=O)c1cccc(NCO)c1 | NC(=O)c1cc[c]c(NCO)c1 + [H] | 112.6
vinyl: C=CCNc1cccc(C(N)=O)c1 | C=CCNc1[c]ccc(C(N)=O)c1 + [H] | 112.7
methylthio: CSCNc1cccc(C(N)=O)c1 | CSCNc1[c]ccc(C(N)=O)c1 + [H] | 112.7
nitro: NC(=O)c1cccc(NC[N+](=O)[O-])c1 | NC(=O)c1cc[c]c(NC[N+](=O)[O-])c1 + [H] | 112.7
ethynyl: C#CCNc1cccc(C(N)=O)c1 | C#CCNc1[c]ccc(C(N)=O)c1 + [H] | 112.8
ethyl: CCCNc1cccc(C(N)=O)c1 | CCCNc1[c]ccc(C(N)=O)c1 + [H] | 112.8
cyclopropyl: NC(=O)c1cccc(NCC2CC2)c1 | NC(=O)c1cc[c]c(NCC2CC2)c1 + [H] | 112.8
cyano: N#CCNc1cccc(C(N)=O)c1 | N#CCNc1[c]ccc(C(N)=O)c1 + [H] | 112.8
isopropyl: CC(C)CNc1cccc(C(N)=O)c1 | CC(C)CNc1[c]ccc(C(N)=O)c1 + [H] | 112.9
methyl: CCNc1cccc(C(N)=O)c1 | CCNc1[c]ccc(C(N)=O)c1 + [H] | 112.9
H: CNc1cccc(C(N)=O)c1 | CNc1[c]ccc(C(N)=O)c1 + [H] | 113.0
hydroxymethyl: NC(=O)c1cccc(NCCO)c1 | NC(=O)c1cc[c]c(NCCO)c1 + [H] | 113.0
chloro: NC(=O)c1cccc(NCCl)c1 | NC(=O)c1cc[c]c(NCCl)c1 + [H] | 113.1
fluoro: NC(=O)c1cccc(NCF)c1 | NC(=O)c1cc[c]c(NCF)c1 + [H] | 113.1
phenyl: NC(=O)c1cccc(NCc2ccccc2)c1 | NC(=O)c1cc[c]c(NCc2ccccc2)c1 + [H] | 113.1
aminomethyl: NCCNc1cccc(C(N)=O)c1 | NCCNc1[c]ccc(C(N)=O)c1 + [H] | 113.2
methylsulfonyl: CS(=O)(=O)CNc1cccc(C(N)=O)c1 | CS(=O)(=O)CNc1[c]ccc(C(N)=O)c1 + [H] | 113.3
acetoxy: CC(=O)OCNc1cccc(C(N)=O)c1 | CC(=O)OCNc1[c]ccc(C(N)=O)c1 + [H] | 113.3
bromo: NC(=O)c1cccc(NCBr)c1 | NC(=O)c1cc[c]c(NCBr)c1 + [H] | 113.3
carboxy: NC(=O)c1cccc(NCC(=O)O)c1 | NC(=O)c1cc[c]c(NCC(=O)O)c1 + [H] | 113.4
methoxycarbonyl: COC(=O)CNc1cccc(C(N)=O)c1 | COC(=O)CNc1[c]ccc(C(N)=O)c1 + [H] | 113.4
acetamido: CC(=O)NCNc1cccc(C(N)=O)c1 | CC(=O)NCNc1[c]ccc(C(N)=O)c1 + [H] | 113.4
methoxy: COCNc1cccc(C(N)=O)c1 | COCNc1[c]ccc(C(N)=O)c1 + [H] | 113.4
carbamoyl: NC(=O)CNc1cccc(C(N)=O)c1 | NC(=O)CNc1[c]ccc(C(N)=O)c1 + [H] | 113.5
dimethylamino: CN(C)CNc1cccc(C(N)=O)c1 | CN(C)CNc1[c]ccc(C(N)=O)c1 + [H] | 113.5
formyl: NC(=O)c1cccc(NCC=O)c1 | NC(=O)c1cc[c]c(NCC=O)c1 + [H] | 113.6
acetyl: CC(=O)CNc1cccc(C(N)=O)c1 | CC(=O)CNc1[c]ccc(C(N)=O)c1 + [H] | 113.6